Calculated positions (Å), a relaxed molecule. Atoms in the order of the SMILES, hydrogens last

20
C6H12O2
C 0.245 -0.637 3.010
O 0.220 0.081 1.799
C -0.876 -0.305 0.993
C -0.838 0.504 -0.286
C 0.434 0.301 -1.095
C 0.565 1.324 -2.226
C 0.525 -1.075 -1.703
O -0.359 -1.897 -1.702
H 0.326 -1.713 2.829
H -0.660 -0.451 3.597
H 1.111 -0.301 3.572
H -1.814 -0.116 1.528
H -0.823 -1.376 0.776
H -0.929 1.561 -0.033
H -1.703 0.232 -0.895
H 1.302 0.406 -0.437
H 1.460 1.151 -2.821
H 0.624 2.330 -1.813
H -0.300 1.277 -2.888
H 1.488 -1.295 -2.204

Bonds of each atom but hydrogen, with their lengths:
C1: O2 1.408, H9 1.094, H10 1.095, H11 1.086
O2: C1 1.408, C3 1.414
C3: O2 1.414, C4 1.514, H12 1.096, H13 1.094
C4: C3 1.514, C5 1.521, H14 1.091, H15 1.092
C5: C4 1.521, C6 1.531, C7 1.507, H16 1.094
C6: C5 1.531, H17 1.089, H18 1.089, H19 1.090
C7: C5 1.507, O8 1.207, H20 1.108
O8: C7 1.207

Double bond: C7=O8

SMILES: COCC[C@H](C)C=O